## Tautomers (calculated, gas phase, 298.15 K, ±2 kJ/mol)

tautomer A	tautomer B	ΔH (A to B) (kJ/mol)	ΔG (A to B) (kJ/mol)
CC(=O)NC1CC(C=O)CCC1=O	C=C(O)NC1CC(=CO)CC=C1O	184	187
CC(=O)NC1CC(C=O)CCC1=O	CC(=O)NC1CC(=CO)CC=C1O	66	68
CC(=O)NC1CC(C=O)CCC1=O	CC(=O)NC1CC(=CO)CCC1=O	29	29
CC(=O)NC1CC(C=O)CCC1=O	CC(=O)NC1=C(O)CCC(=CO)C1	62	64
CC(=O)NC1CC(Cl)CCC1=O	C=C(O)NC1CC(Cl)CC=C1O	151	155
CC(=O)NC1CC(Cl)CCC1=O	CC(O)=NC1=C(O)CCC(Cl)C1	79	82
CC(=O)NC1CC(Cl)CCC1=O	CC(O)=NC1CC(Cl)CC=C1O	97	100
CC(=O)NC1CC(Cl)CCC1=O	CC(=O)NC1CC(Cl)CC=C1O	34	37
CC(=O)NC1CC(F)CCC1=O	CC(O)=NC1CC(F)CCC1=O	60	63
CC(=O)NC1CC(F)CCC1=O	C=C(O)NC1=C(O)CCC(F)C1	133	136
CC(=O)NC1CC(F)CCC1=O	CC(=O)NC1=C(O)CCC(F)C1	27	30
CC(=O)NC1CC(F)CCC1=O	CC(O)=NC1CC(F)CC=C1O	99	100
CC(=O)NC1CC(OC(C)=O)CCC1=O	C=C(O)OC1CCC(O)=C(N=C(C)O)C1	192	196
CC(=O)NC1CC(OC(C)=O)CCC1=O	CC(=O)OC1CC=C(O)C(N=C(C)O)C1	102	102
CC(=O)NC1CC(OC(C)=O)CCC1=O	C=C(O)NC1=C(O)CCC(OC(C)=O)C1	134	136
CC(=O)NC1CC(OC(C)=O)CCC1=O	C=C(O)NC1CC(OC(=C)O)CCC1=O	221	226
CC(=O)NC1CC(c2ccccc2)CCC1=O	CC(O)=NC1CC(c2ccccc2)CCC1=O	57	61
CC(=O)NC1CC(c2ccccc2)CCC1=O	CC(=O)NC1=C(O)CCC(c2ccccc2)C1	28	31
CC(=O)NC1CC(c2ccccc2)CCC1=O	C=C(O)NC1CC(c2ccccc2)CCC1=O	107	111
CC(=O)NC1CC(c2ccccc2)CCC1=O	C=C(O)NC1=C(O)CCC(c2ccccc2)C1	135	137
CC(=O)NC1CCC(=O)C(C(=O)O)C1	CC(=O)NC1CCC(O)=C(C(=O)O)C1	-17	-12
CC(=O)NC1CCC(=O)C(C(=O)O)C1	CC(O)=NC1CC=C(O)C(C(=O)O)C1	84	93
CC(=O)NC1CCC(=O)C(C(=O)O)C1	C=C(O)NC1CC=C(O)C(=C(O)O)C1	206	211